**Conformers of C=C(C)[C@H](O)/C=C/c1ccc(C#N)cc1 (calculated, gas phase, atoms numbered as in the SMILES, hydrogens last, ±0.1 kcal/mol)**

conformer	shape	ΔE (kcal/mol)
1	C1-C2-C4-O5 -121°; C2-C4-O5-H22 58°; C2-C4-C6-C7 120°; C6-C7-C8-C9 12°	0.00
2	C1-C2-C4-O5 -134°; C2-C4-O5-H22 177°; C2-C4-C6-C7 108°; C6-C7-C8-C9 -171°	0.85
3	C1-C2-C4-O5 -114°; C2-C4-O5-H22 52°; C2-C4-C6-C7 -106°; C6-C7-C8-C9 -13°	1.11
4	C1-C2-C4-O5 13°; C2-C4-O5-H22 -78°; C2-C4-C6-C7 21°; C6-C7-C8-C9 -11°	1.71
5	C1-C2-C4-O5 -1°; C2-C4-O5-H22 -61°; C2-C4-C6-C7 -119°; C6-C7-C8-C9 -14°	1.87